Computed reaction energies (isolated molecules, 298.15 K, ±0.7 kcal/mol):

reaction: type, heat of reaction (kcal/mol), Gibbs energy of reaction (kcal/mol), log10 K
CC(C)(C)C1CCCCCCC1 + ClCl = CC(C)(C)C1CCCC(Cl)CCC1 + Cl: chlorination of a saturated carbon, -30.9, -30.3, 22.2
CC(C)(C)C1CCCCCCC1 + ClCl = CC(C)(CCl)C1CCCCCCC1 + Cl: chlorination of a saturated carbon, -28.3, -27.8, 20.4
CC(C)(C)C1CCCCCCC1 + C = CC + CC(C)C1CCCCCCC1: exchange of groups with methane, 4.6, 2.8, -2.1
CC(C)(C)C1CCCN1 + ClCl = CC(C)(C)C1NCCC1Cl + Cl: chlorination of a saturated carbon, -31.4, -30.6, 22.4
CC(C)(C)C1CCCN1 + C = CC + CC(C)C1CCCN1: exchange of groups with methane, 4.5, 2.9, -2.1
CC(C)(C)C1CCCN1 + ClCl = CC(C)(C)C1CCC(Cl)N1 + Cl: chlorination of a saturated carbon, -37.9, -37.3, 27.3
CC(C)(C)C1CCCN1C#N + ClCl = CC(C)(C)C1CCC(Cl)N1C#N + Cl: chlorination of a saturated carbon, -32.3, -31.5, 23.1
CC(C)(C)C1CCCN1C#N + ClCl = CC(C)(C)C1CC(Cl)CN1C#N + Cl: chlorination of a saturated carbon, -29.7, -29.3, 21.5
CC(C)(C)C1CCCN1C#N + C = CC(C)C + CC1CCCN1C#N: exchange of groups with methane, 4.1, 1.3, -0.9
CC(C)(C)C1CCCN1C#N + O = CC(C)(C)C1CCCN1C(N)=O: addition of water to the C≡N bond, -29.3, -17.4, 12.8
CC(C)(C)C1CCSCCN1 + ClCl = CC(C)(C)C1CCSC(Cl)CN1 + Cl: chlorination of a saturated carbon, -30.4, -29.7, 21.8
CC(C)(C)C1CCSCCN1 + ClCl = CC(C)(C)C1CCSCC(Cl)N1 + Cl: chlorination of a saturated carbon, -35.6, -35.2, 25.8
CC(C)(C)C1CCSCCN1 + C = CC + CC(C)C1CCSCCN1: exchange of groups with methane, 4.3, 2.8, -2.1
CC(C)(C)C1CCSCCN1 + OO = CC(C)(C)C1CCS(=O)CCN1 + O: oxidation of the sulfur atom with hydrogen peroxide, -51.6, -50.0, 36.6
CC(C)(C)C1CCc2[nH]nnc2C1 + C = CC(C)C + CC1CCc2[nH]nnc2C1: exchange of groups with methane, 2.2, 0.0, -0.0
CC(C)(C)C1CCc2[nH]nnc2C1 + ClCl = CC(C)(C)C1(Cl)CCc2[nH]nnc2C1 + Cl: chlorination of a saturated carbon, -31.3, -30.1, 22.0
CC(C)(C)C1CCc2[nH]nnc2C1 + ClCl = CC(C)(C)C1CCc2[nH]nnc2C1Cl + Cl: chlorination of a saturated carbon, -28.1, -27.1, 19.9
CC(C)(C)C1CNCO1 + ClCl = CC(C)(C)C1OCNC1Cl + Cl: chlorination of a saturated carbon, -32.2, -31.8, 23.3
CC(C)(C)C1CNCO1 + C = CC(C)C + CC1CNCO1: exchange of groups with methane, 5.0, 2.6, -1.9
CC(C)(C)C1CNCO1 + C = CC + CC(C)C1CNCO1: exchange of groups with methane, 4.9, 3.3, -2.4
CC(C)(C)C1CNCO1 + ClCl = CC(C)(C)C1CNC(Cl)O1 + Cl: chlorination of a saturated carbon, -34.2, -33.6, 24.6
CC(C)(C)C1CNCOC(S(N)(=O)=O)C1 + C = CC + CC(C)C1CNCOC(S(N)(=O)=O)C1: exchange of groups with methane, 3.3, 2.2, -1.6
CC(C)(C)C1CNCOC(S(N)(=O)=O)C1 + ClCl = CC(C)(CCl)C1CNCOC(S(N)(=O)=O)C1 + Cl: chlorination of a saturated carbon, -25.5, -24.6, 18.0
CC(C)(C)C1CNCOC(S(N)(=O)=O)C1 + ClCl = CC(C)(C)C1CC(S(N)(=O)=O)OCNC1Cl + Cl: chlorination of a saturated carbon, -27.8, -26.7, 19.6
CC(C)(C)C1CNCS1 + C = CC + CC(C)C1CNCS1: exchange of groups with methane, 4.4, 2.5, -1.9
CC(C)(C)C1CNCS1 + ClCl = CC(C)(C)C1(Cl)CNCS1 + Cl: chlorination of a saturated carbon, -30.3, -29.8, 21.8
CC(C)(C)C1CNCS1 + ClCl = CC(C)(C)C1CNC(Cl)S1 + Cl: chlorination of a saturated carbon, -32.1, -31.8, 23.3
CC(C)(C)C1CNCS1 + OO = CC(C)(C)C1CNCS1=O + O: oxidation of the sulfur atom with hydrogen peroxide, -51.3, -50.2, 36.8
CC(C)(C)C1NC(Cl)(C(C)(C)C)CC1(Br)Br + Cl = CC(C)(C)C1NC(Cl)(C(C)(C)C)CC1(Cl)Br + Br: exchange of bromine for chlorine, 1.1, 1.1, -0.8
CC(C)(C)C1NC(Cl)(C(C)(C)C)CC1(Br)Br = CC(C)(C)C1=CC(Br)(Br)C(C(C)(C)C)N1 + Cl: loss of hydrogen chloride, 10.7, -1.0, 0.7
CC(C)(C)C1NC(Cl)(C(C)(C)C)CC1(Br)Br + C = CC + CC(C)C1NC(Cl)(C(C)(C)C)CC1(Br)Br: exchange of groups with methane, 0.8, -0.6, 0.4
CC(C)(C)C1NC(Cl)(C(C)(C)C)CC1(Br)Br + O = CC(C)(C)C1NC(O)(C(C)(C)C)CC1(Br)Br + Cl: exchange of chlorine for hydroxyl, 1.8, 2.8, -2.0
CC(C)(C)C1NCCCO1 + ClCl = CC(C)(C)C1NCC(Cl)CO1 + Cl: chlorination of a saturated carbon, -31.6, -31.1, 22.8
CC(C)(C)C1NCCCO1 + C = CC + CC(C)C1NCCCO1: exchange of groups with methane, 4.7, 3.2, -2.4
CC(C)(C)C1NCCCO1 + ClCl = CC(C)(CCl)C1NCCCO1 + Cl: chlorination of a saturated carbon, -27.2, -26.5, 19.4